## Electron affinities of radicals, calculated (isolated molecules, 298.15 K, machine-learned potential, ±0.02 eV)

radical: anion, electron affinity (eV)
- [CH2]C(=O)OC=C=CCC1CC1: [CH2-]C(=O)OC=C=CCC1CC1, 2.132
- C=CC([O])C1CCC1: C=CC([O-])C1CCC1, 2.192
- [NH]c1csc(C(=O)O)n1: [NH-]c1csc(C(=O)O)n1, 2.272
- [CH2]S(=O)(=O)c1ccc(CC)nc1: [CH2-]S(=O)(=O)c1ccc(CC)nc1, 2.516
- C=CC([O])c1ccc(F)cc1: C=CC([O-])c1ccc(F)cc1, 2.541
- NC(=O)N(C#C[S])c1cc(CCF)ns1: NC(=O)N(C#C[S-])c1cc(CCF)ns1, 3.076
- Nc1csc(C([O])=O)n1: Nc1csc(C(=O)[O-])n1, 3.876
- [NH]C(=O)N(C#CS)c1cc(CCF)ns1: [NH-]C(=O)N(C#CS)c1cc(CCF)ns1, 3.900